**Computed bond lengths and angles (isolated molecules, atoms numbered as in the SMILES, hydrogens last)**

**O=C(Nc1ncco1)N[C@H]1Cc2nnc(Sc3cc[nH]n3)nc2C1**

bond: length (Å)
- O1=C2: 1.217
- C2-N3: 1.402
- N3-C4: 1.363
- C4:N5: 1.295
- N5:C6: 1.397
- C6:C7: 1.343
- C7:O8: 1.383
- C2-N9: 1.347
- N9-C10: 1.451
- C10-C11: 1.541
- C11-C12: 1.501
- C12:N13: 1.312
- N13:N14: 1.348
- N14:C15: 1.325
- C15-S16: 1.758
- S16-C17: 1.749
- C17:C18: 1.410
- C18:C19: 1.373
- C19:N20: 1.354
- N20:N21: 1.338
- C15:N22: 1.356
- N22:C23: 1.309
- C23-C24: 1.497
- O8:C4: 1.343
- C24-C10: 1.546
- C23:C12: 1.407
- N21:C17: 1.331

angle: value (degrees)
- O1-C2-N3: 119.4
- O1-C2-N9: 125.0
- N3-C2-N9: 115.6
- C2-N3-C4: 127.8
- N3-C4-N5: 128.8
- N3-C4-O8: 115.7
- N5-C4-O8: 115.4
- C4-N5-C6: 103.5
- N5-C6-C7: 109.4
- C6-C7-O8: 107.8
- C7-O8-C4: 103.8
- C2-N9-C10: 119.9
- N9-C10-C11: 107.9
- N9-C10-C24: 110.6

**N#CC/C(O)=C\C(=O)Cc1ccncc1**

bond: length (Å)
- N1#C2: 1.157
- C2-C3: 1.460
- C3-C4: 1.515
- C4-O5: 1.342
- C4=C6: 1.347
- C6-C7: 1.459
- C7=O8: 1.222
- C7-C9: 1.520
- C9-C10: 1.506
- C10:C11: 1.393
- C11:C12: 1.388
- C12:N13: 1.337
- N13:C14: 1.334
- C14:C15: 1.391
- C15:C10: 1.390

angle: value (degrees)
- N1-C2-C3: 174.6
- C2-C3-C4: 111.3
- C3-C4-O5: 118.4
- C3-C4-C6: 123.2
- O5-C4-C6: 118.4
- C4-C6-C7: 123.5
- C6-C7-O8: 123.9
- C6-C7-C9: 115.7
- O8-C7-C9: 120.4
- C7-C9-C10: 109.7
- C9-C10-C11: 120.5
- C9-C10-C15: 122.1
- C11-C10-C15: 117.4
- C10-C11-C12: 119.1

**C#CCC(=O)OC(=O)C[S@](C)=O**

bond: length (Å)
- C1#C2: 1.203
- C2-C3: 1.455
- C3-C4: 1.504
- C4=O5: 1.191
- C4-O6: 1.383
- O6-C7: 1.376
- C7=O8: 1.195
- C7-C9: 1.501
- C9-S10: 1.826
- S10-C11: 1.794
- S10=O12: 1.482

angle: value (degrees)
- C1-C2-C3: 179.4
- C2-C3-C4: 113.2
- C3-C4-O5: 128.0
- C3-C4-O6: 108.6
- O5-C4-O6: 123.4
- C4-O6-C7: 122.1
- O6-C7-O8: 118.5
- O6-C7-C9: 117.3
- O8-C7-C9: 123.6
- C7-C9-S10: 112.0
- C9-S10-C11: 97.6
- C9-S10-O12: 107.6
- C11-S10-O12: 106.7